Distorted molecules, computed forces (eV/Å, ±0.009) and positions (Å). Atoms in the order of the SMILES, hydrogens last

# CC(=O)CC(O)(O)S(C)(=O)=O

Energy above the relaxed shape: 1.569 eV

atom Fx Fy Fz x y z
C1 2.844 0.465 -3.548 -2.584 1.063 0.608
C2 0.776 -2.725 0.594 -1.224 0.523 0.961
O3 -1.140 0.185 -0.879 -0.375 1.039 1.686
C4 -4.704 5.850 0.034 -0.900 -1.035 0.395
C5 2.606 -2.062 -2.173 0.478 -1.167 0.167
O6 1.605 -0.434 -1.134 0.603 -2.437 -0.352
O7 -0.486 2.228 1.958 1.326 -1.017 1.209
S8 -0.006 -0.711 -3.492 1.074 -0.070 -1.261
C9 -3.689 0.809 0.630 2.100 1.167 -0.561
O10 -0.624 0.861 1.707 1.899 -0.941 -2.129
O11 0.703 -0.217 1.374 -0.051 0.555 -1.962
H12 -0.473 -0.499 2.233 -2.432 1.320 -0.549
H13 -0.532 1.642 1.050 -2.751 1.957 1.100
H14 -0.899 -1.125 0.257 -3.374 0.379 0.663
H15 1.132 -0.524 0.036 -1.619 -1.073 -0.447
H16 -0.416 -1.542 1.601 -1.273 -1.621 1.160
H17 -1.025 -0.096 0.725 1.403 -2.440 -0.954
H18 0.841 -1.520 -0.844 0.958 -0.203 1.718
H19 2.207 -1.341 1.766 2.941 0.772 -0.161
H20 0.267 1.136 -1.922 2.390 1.836 -1.293
H21 1.015 -0.380 0.025 1.391 1.712 0.105

# C[S@](=O)/C=C/C=C\C=C\c1ccccc1

Energy above the relaxed shape: 10.811 eV

atom Fx Fy Fz x y z
C1 -6.504 1.542 -2.487 -4.100 1.044 -3.630
S2 4.236 0.620 -1.614 -2.638 0.442 -4.046
O3 -0.021 -0.846 0.899 -2.318 -0.818 -3.393
C4 1.597 -10.372 2.872 -1.713 1.808 -3.177
C5 1.449 1.230 2.301 -0.967 1.465 -2.134
C6 -0.324 -13.161 1.973 -0.136 2.515 -1.144
C7 0.839 6.174 -2.153 0.450 1.989 -0.003
C8 -0.949 1.191 -3.826 0.681 0.674 0.496
C9 -0.879 -1.765 4.701 1.633 0.554 1.359
C10 7.912 6.199 5.671 1.479 -0.848 2.036
C11 -10.132 -17.877 -9.394 2.456 -0.713 3.387
C12 5.454 6.054 2.950 2.514 -2.092 3.963
C13 -4.984 3.866 -4.472 2.398 -3.267 3.331
C14 6.226 -9.069 6.684 1.444 -3.192 2.099
C15 -5.092 4.764 -5.844 1.239 -2.083 1.565
H16 0.588 -0.521 1.265 -4.203 2.010 -4.227
H17 2.059 0.184 1.794 -4.997 0.551 -4.278
H18 0.057 0.102 0.487 -4.393 1.128 -2.602
H19 -2.027 9.928 -3.202 -1.891 2.667 -3.401
H20 0.348 -0.480 -0.016 -0.996 0.432 -1.840
H21 -1.396 9.137 -2.631 -0.412 3.300 -1.531
H22 -1.666 -3.197 -0.221 1.098 2.983 0.440
H23 -0.701 0.645 -0.050 0.369 -0.250 0.006
H24 0.270 -2.372 -0.991 1.885 1.530 1.956
H25 5.035 12.234 5.678 2.771 0.019 3.728
H26 -2.380 -1.043 -1.921 3.317 -1.975 4.909
H27 0.968 -4.278 1.750 2.614 -4.039 3.899
H28 -1.128 0.885 -0.500 1.429 -4.218 1.703
H29 1.146 0.227 0.297 0.496 -2.136 0.713

# CC/C(O)=C\C(=O)CO

Energy above the relaxed shape: 8.645 eV

atom Fx Fy Fz x y z
C1 1.324 -2.937 -0.698 -0.625 2.175 1.183
C2 2.823 -3.543 4.388 0.431 1.905 0.042
C3 3.038 -4.430 11.428 0.028 1.020 -1.115
O4 -6.148 1.053 -12.817 -0.249 1.827 -1.919
C5 -0.385 6.907 -3.889 -0.097 -0.351 -0.987
C6 9.207 -5.927 12.846 -0.125 -1.125 0.010
O7 -4.458 0.528 -3.487 0.742 -0.972 1.158
C8 -1.829 6.483 -6.387 -0.027 -2.910 -0.104
O9 1.935 -2.667 8.002 0.432 -3.473 0.885
H10 0.255 -0.492 0.712 -0.144 2.852 1.873
H11 -2.355 0.404 -0.448 -1.322 2.797 0.728
H12 0.577 3.534 -1.041 -0.939 1.050 1.625
H13 -1.173 0.561 -1.567 1.238 1.355 0.698
H14 -0.065 1.525 -0.296 0.988 2.701 -0.370
H15 2.162 3.766 1.596 -0.854 1.041 -2.663
H16 -2.164 -1.915 -5.077 -0.505 -0.887 -1.698
H17 -1.401 -0.010 -0.956 0.767 -2.918 -0.872
H18 -1.323 -2.532 -0.977 -1.066 -2.719 -0.269
H19 -0.024 -0.309 -1.333 0.558 -2.834 1.660

# CC#C[C@H]1COC(=O)[C@H]1C(F)(F)F

Energy above the relaxed shape: 7.464 eV

atom Fx Fy Fz x y z
C1 3.348 -7.453 -3.709 -0.159 2.402 2.898
C2 0.235 5.816 9.634 -0.178 1.394 1.497
C3 -2.609 -4.038 -8.119 -0.172 1.085 0.388
C4 -1.325 1.704 2.481 -0.510 0.332 -0.944
C5 0.190 0.175 -0.681 0.779 0.623 -1.652
O6 0.427 -4.185 -4.446 0.877 -0.389 -2.555
C7 2.031 29.486 17.551 0.203 -1.709 -2.226
O8 -3.502 -26.764 -16.102 0.014 -2.578 -2.673
C9 4.501 3.216 1.159 -0.647 -1.298 -0.849
C10 -1.624 -1.108 -7.954 0.174 -1.887 0.455
F11 0.179 -0.785 2.618 -0.543 -1.663 1.469
F12 0.212 -0.269 1.338 1.406 -1.448 0.453
F13 -0.075 2.598 2.382 0.256 -3.326 0.009
H14 -0.041 0.247 1.112 -0.105 1.604 3.605
H15 2.044 1.139 -0.045 0.695 2.965 2.837
H16 -5.199 3.085 0.073 -0.957 2.936 2.903
H17 2.613 -1.670 1.667 -1.478 0.870 -1.522
H18 -0.563 1.508 0.576 1.684 0.403 -1.059
H19 0.426 -2.000 0.965 0.733 1.669 -2.175
H20 -1.270 -0.700 -0.499 -1.638 -1.607 -0.710

# C=C(C(C)=O)[C@H]1CO1

Energy above the relaxed shape: 9.113 eV

atom Fx Fy Fz x y z
C1 -7.169 8.701 -0.993 -0.441 -0.078 1.445
C2 0.206 3.763 -7.407 -0.007 0.128 0.280
C3 0.833 -0.800 6.130 1.138 -0.541 -0.483
C4 -2.752 -6.008 -14.754 1.877 -1.518 0.646
O5 -0.478 0.172 -1.169 1.653 -0.275 -1.517
C6 15.875 -3.221 1.056 -0.584 1.306 -0.599
C7 -11.811 -19.538 -26.614 -1.699 1.288 -1.234
O8 -3.361 19.461 22.120 -1.658 1.960 -0.380
H9 2.359 -8.635 6.020 -0.257 -0.839 1.894
H10 3.225 -1.771 -0.569 -1.478 0.572 1.756
H11 1.003 1.134 0.059 1.136 -2.401 0.712
H12 -0.850 0.924 2.875 2.672 -1.948 -0.150
H13 2.399 3.897 9.154 2.019 -1.219 1.491
H14 -2.630 -0.415 1.532 0.384 1.795 -1.154
H15 1.687 0.060 2.387 -2.087 1.576 -2.369
H16 1.464 2.280 0.174 -2.395 0.172 -1.154

# C=C(C)/C=C/C(=O)CC#CC

Energy above the relaxed shape: 2.388 eV

atom Fx Fy Fz x y z
C1 -2.705 -1.700 -4.174 -1.043 3.723 0.597
C2 -0.136 1.363 1.971 -0.772 2.514 -0.012
C3 0.611 1.319 3.311 -1.620 1.919 -1.123
C4 -0.916 -1.553 -2.702 0.345 1.772 0.581
C5 -1.667 2.355 0.079 0.738 0.549 0.100
C6 -0.655 -5.831 -4.063 1.880 -0.030 0.708
O7 3.155 3.502 5.068 2.548 0.313 1.572
C8 -1.326 2.936 -1.750 2.284 -1.485 0.150
C9 -8.704 -7.047 -1.085 1.157 -2.308 0.096
C10 12.154 9.426 1.328 0.099 -3.121 -0.019
C11 -6.325 -4.177 0.696 -0.902 -3.964 -0.174
H12 1.654 1.016 2.205 -0.486 4.102 1.350
H13 0.985 -0.606 0.702 -1.887 4.340 0.176
H14 -1.123 0.721 -0.605 -2.379 2.609 -1.335
H15 -0.746 -1.291 0.319 -1.998 1.000 -0.787
H16 1.693 -0.569 -2.959 -0.982 1.763 -1.887
H17 0.559 0.477 1.032 0.932 2.239 1.315
H18 0.297 0.152 0.424 0.210 0.035 -0.708
H19 2.103 -0.812 2.105 3.049 -1.914 0.662
H20 -0.035 0.162 -0.665 2.694 -1.343 -0.840
H21 -0.011 0.119 0.042 -0.986 -4.416 -1.166
H22 0.140 0.667 -0.729 -0.884 -4.814 0.570
H23 0.998 -0.630 -0.547 -1.897 -3.455 0.074